## Computed conformers (gas phase, atoms numbered as in the SMILES, hydrogens last, machine-learned potential, ±0.4 kJ/mol)

### COCSc1nc(C(F)F)c(S(=O)(=O)c2nnc(N)s2)n1C

| conformer | shape | ΔE (kJ/mol) |
| --- | --- | --- |
| 1 | C1-O2-C3-S4 73°; O2-C3-S4-C5 -100°; C3-S4-C5-N6 -2°; N6-C7-C8-F9 -74°; C7-C11-S12-O13 148° | 0.00 |
| 2 | C1-O2-C3-S4 -73°; O2-C3-S4-C5 101°; C3-S4-C5-N6 5°; N6-C7-C8-F9 -114°; C7-C11-S12-O13 -152° | 5.31 |
| 3 | C1-O2-C3-S4 72°; O2-C3-S4-C5 75°; C3-S4-C5-N6 32°; N6-C7-C8-F9 -117°; C7-C11-S12-O13 -19° | 7.82 |
| 4 | C1-O2-C3-S4 142°; O2-C3-S4-C5 -72°; C3-S4-C5-N6 -15°; N6-C7-C8-F9 28°; C7-C11-S12-O13 17° | 8.39 |
| 5 | C1-O2-C3-S4 174°; O2-C3-S4-C5 -67°; C3-S4-C5-N6 -87°; N6-C7-C8-F9 -126°; C7-C11-S12-O13 153° | 14.75 |

### COCSc1ncc2c(c1OC(=O)c1cnn[nH]1)NCOC[C@H]2C

| conformer | shape | ΔE (kJ/mol) |
| --- | --- | --- |
| 1 | C1-O2-C3-S4 -72°; O2-C3-S4-C5 102°; C3-S4-C5-N6 -1°; C9-C10-O11-C12 82°; C10-O11-C12-O13 -12° | 0.00 |
| 2 | C1-O2-C3-S4 -78°; O2-C3-S4-C5 175°; C3-S4-C5-N6 -3°; C9-C10-O11-C12 89°; C10-O11-C12-O13 -8° | 8.02 |
| 3 | C1-O2-C3-S4 -72°; O2-C3-S4-C5 -80°; C3-S4-C5-N6 -7°; C9-C10-O11-C12 -79°; C10-O11-C12-O13 14° | 8.04 |
| 4 | C1-O2-C3-S4 167°; O2-C3-S4-C5 -77°; C3-S4-C5-N6 -13°; C9-C10-O11-C12 83°; C10-O11-C12-O13 -13° | 8.86 |
| 5 | C1-O2-C3-S4 -178°; O2-C3-S4-C5 -177°; C3-S4-C5-N6 -5°; C9-C10-O11-C12 87°; C10-O11-C12-O13 -8° | 14.39 |